## Computed bonds broken and formed (isolated molecules, 298.15 K, bond dissociation enthalpies in kJ/mol, ±2 kJ/mol)

CC#CC=CCNC(C)=O + O → CC#CO + C=CCNC(C)=O: ΔH 106.9 kJ/mol
  broken: C-C in CC#CC=CCNC(C)=O 579.1, O-H in O 496.4
  formed: C-O in CC#CO 504.0, C-H in C=CCNC(C)=O 464.6

CC#CC=CCS + C → CC=CCS + C#CC: ΔH 34.4 kJ/mol
  broken: C-C in CC#CC=CCS 581.4, C-H in C 438.0
  formed: C-C in CC=CCS 426.9, C-H in C#CC 558.1

CC#CC=CCc1ccc(C(F)(F)F)cc1 + OO → Oc1ccc(C(F)(F)F)cc1 + CC#CC=CCO: ΔH -216.2 kJ/mol
  broken: C-C in CC#CC=CCc1ccc(C(F)(F)F)cc1 357.6, O-O in OO 209.5
  formed: C-O in Oc1ccc(C(F)(F)F)cc1 469.9, C-O in CC#CC=CCO 313.4

CC#CCC=CBr + C → CBr + C=CCC#CC: ΔH 15.8 kJ/mol
  broken: Br-C in CC#CCC=CBr 339.9, C-H in C 438.0
  formed: Br-C in CBr 293.5, C-H in C=CCC#CC 468.6

CC#CCC=CCC(C)=O + ClCl → CC(=O)CCl + CC#CCC=CCl: ΔH -76.0 kJ/mol
  broken: C-C in CC#CCC=CCC(C)=O 400.5, Cl-Cl in ClCl 242.0
  formed: C-Cl in CC(=O)CCl 318.9, C-Cl in CC#CCC=CCl 399.6